Calculated conformers (isolated molecules, atoms numbered as in the SMILES, hydrogens last, from a machine-learned potential, ±0.4 kJ/mol)

**CO/C(CC(=O)O)=N\CSC**

conformer	shape	ΔE (kJ/mol)
1	C1-O2-C3-C4 -3°; O2-C3-C4-C5 178°; C3-C4-C5-O6 -178°; C4-C5-O7-H17 0°; C3-N8-C9-S10 -84°; hydrogen bond O7-H···N8 1.67 Å	0.0
2	C1-O2-C3-C4 -2°; O2-C3-C4-C5 176°; C3-C4-C5-O6 -174°; C4-C5-O7-H17 -3°; C3-N8-C9-S10 176°; hydrogen bond O7-H···N8 1.68 Å	4.3
3	C1-O2-C3-C4 10°; O2-C3-C4-C5 -114°; C3-C4-C5-O6 137°; C4-C5-O7-H17 7°; C3-N8-C9-S10 107°; hydrogen bond O7-H···N8 1.89 Å	8.6
4	C1-O2-C3-C4 1°; O2-C3-C4-C5 175°; C3-C4-C5-O6 -174°; C4-C5-O7-H17 -3°; C3-N8-C9-S10 88°; hydrogen bond O7-H···N8 1.68 Å	10.2

**O=C[C@@H]1CC[C@H](Cc2ccccc2)C1**

conformer	shape	ΔE (kJ/mol)
1	O1-C2-C3-C4 109°; C5-C6-C7-C8 63°; C6-C7-C8-C9 78°	0.0
2	O1-C2-C3-C4 -2°; C5-C6-C7-C8 179°; C6-C7-C8-C9 103°	1.3
3	O1-C2-C3-C4 -3°; C5-C6-C7-C8 66°; C6-C7-C8-C9 81°	1.8
4	O1-C2-C3-C4 -126°; C5-C6-C7-C8 62°; C6-C7-C8-C9 78°	2.2
5	O1-C2-C3-C4 122°; C5-C6-C7-C8 64°; C6-C7-C8-C9 75°	3.5

**O=S(=O)(c1cc2ccccc2[nH]1)[C@@H]1CC[C@@H]2CC[C@H]21**

conformer	shape	ΔE (kJ/mol)
1	O1-S2-C4-C5 -167°; O1-S2-C13-C14 59°	0.0
2	O1-S2-C4-C5 33°; O1-S2-C13-C14 65°	0.9
3	O1-S2-C4-C5 161°; O1-S2-C13-C14 179°	3.3
4	O1-S2-C4-C5 169°; O1-S2-C13-C14 55°	3.4
5	O1-S2-C4-C5 -165°; O1-S2-C13-C14 -58°	4.5